Bond lengths and angles, calculated (gas phase, atoms numbered as in the SMILES, hydrogens last)

O=C(c1ccccn1)[C@H]1CCSCO1

| bond | length (Å) |
| --- | --- |
| O1=C2 | 1.211 |
| C2-C3 | 1.499 |
| C3:C4 | 1.392 |
| C4:C5 | 1.387 |
| C5:C6 | 1.389 |
| C6:C7 | 1.391 |
| C7:N8 | 1.333 |
| C2-C9 | 1.521 |
| C9-C10 | 1.516 |
| C10-C11 | 1.523 |
| C11-S12 | 1.811 |
| S12-C13 | 1.807 |
| C13-O14 | 1.405 |
| N8:C3 | 1.337 |
| O14-C9 | 1.422 |

| angle | value (degrees) |
| --- | --- |
| O1-C2-C3 | 120.9 |
| O1-C2-C9 | 122.2 |
| C3-C2-C9 | 116.8 |
| C2-C3-C4 | 119.2 |
| C2-C3-N8 | 117.0 |
| C4-C3-N8 | 123.8 |
| C3-C4-C5 | 118.3 |
| C4-C5-C6 | 118.6 |
| C5-C6-C7 | 118.7 |
| C6-C7-N8 | 123.5 |
| C7-N8-C3 | 117.2 |
| C2-C9-C10 | 112.6 |
| C2-C9-O14 | 104.5 |
| C10-C9-O14 | 112.4 |

C=Cc1cc(CSc2cccnn2)cs1

| bond | length (Å) |
| --- | --- |
| C1=C2 | 1.337 |
| C2-C3 | 1.453 |
| C3:C4 | 1.371 |
| C4:C5 | 1.424 |
| C5-C6 | 1.493 |
| C6-S7 | 1.817 |
| S7-C8 | 1.755 |
| C8:C9 | 1.405 |
| C9:C10 | 1.370 |
| C10:C11 | 1.399 |
| C11:N12 | 1.324 |
| N12:N13 | 1.339 |
| C5:C14 | 1.367 |
| C14:S15 | 1.713 |
| S15:C3 | 1.726 |
| N13:C8 | 1.328 |

| angle | value (degrees) |
| --- | --- |
| C1-C2-C3 | 125.9 |
| C2-C3-C4 | 126.5 |
| C2-C3-S15 | 123.0 |
| C4-C3-S15 | 110.5 |
| C3-C4-C5 | 113.5 |
| C4-C5-C6 | 124.0 |
| C4-C5-C14 | 111.7 |
| C6-C5-C14 | 124.2 |
| C5-C6-S7 | 113.0 |
| C6-S7-C8 | 101.1 |
| S7-C8-C9 | 118.0 |
| S7-C8-N13 | 118.9 |
| C9-C8-N13 | 123.2 |
| C8-C9-C10 | 116.8 |